Bonds broken and formed, computed (isolated molecules, 298.15 K, bond dissociation enthalpies in kJ/mol, machine-learned potential, ±2 kJ/mol):

CSc1ccc(C)s1 + OO -> CSc1ccc(O)s1 + CO; broken C-C in CSc1ccc(C)s1 449, O-O in OO 210; formed C-O in CSc1ccc(O)s1 460, C-O in CO 384; ΔH 659 - 844 = -185 kJ/mol